Isomers (calculated, isolated molecules, 298.15 K):

**C9H12O2S (±0.2 kcal/mol)**

| isomer | ΔH relative to the lowest isomer listed (kcal/mol) |
| --- | --- |
| C#C[C@@H]1C=CCC[C@H]1S(C)(=O)=O | 0.0 |
| C#C[C@@H]1C=CCC[C@@H]1S(C)(=O)=O | 0.7 |

**C6H12N2O2 (±0.2 kcal/mol)**

| isomer | ΔH relative to the lowest isomer listed (kcal/mol) |
| --- | --- |
| CC(=O)NC[C@@H](N)[C@H]1CO1 | 0.0 |
| CC(=O)NC[C@@H](N)[C@@H]1CO1 | 1.0 |

**C9H17NO (±0.2 kcal/mol)**

| isomer | ΔH relative to the lowest isomer listed (kcal/mol) |
| --- | --- |
| CO[C@@H]1CCC[C@@H](C2CC2)N1 | 0.0 |
| CO[C@@H]1CCC[C@H](C2CC2)N1 | 1.8 |

**C7H7BrN2S (±0.5 kcal/mol)**

| isomer | ΔH relative to the lowest isomer listed (kcal/mol) |
| --- | --- |
| C[C@@H]1CSc2c(Br)ncnc21 | 0.0 |
| S=C(NBr)Nc1ccccc1 | 19.2 |

**C10H19NO (±0.2 kcal/mol)**

| isomer | ΔH relative to the lowest isomer listed (kcal/mol) |
| --- | --- |
| CC(C)(C)[C@@H]1C[C@@H](N)CCC1=O | 0.0 |
| CC(C)(C)[C@@H]1C[C@H](N)CCC1=O | 0.1 |

**C5H7BO2 (±0.18 kcal/mol)**

| isomer | ΔH relative to the lowest isomer listed (kcal/mol) |
| --- | --- |
| CC#C/C=C\B(O)O | 0.0 |
| CC#C/C=C/B(O)O | 2.3 |